**Reaction enthalpies from bond strengths (calculated, gas phase, 298.15 K, bond dissociation enthalpies in kcal/mol, ±0.5 kcal/mol)**

CC(=O)Oc1cc(C(C)(C)C)c(C2CC2)o1 + Cl → CC(=O)Oc1oc(C2CC2)c(C(C)(C)C)c1Cl + [H][H]; broken C-H in CC(=O)Oc1cc(C(C)(C)C)c(C2CC2)o1 119.8, Cl-H in Cl 103.0; formed C-Cl in CC(=O)Oc1oc(C2CC2)c(C(C)(C)C)c1Cl 100.2, H-H in [H][H] 104.1; ΔH 222.8 - 204.3 = 18.5 kcal/mol

CCC=[O+][O-] + ClCl → Cl + [O-][O+]=CCCCl; broken H-C in CCC=[O+][O-] 101.8, Cl-Cl in ClCl 57.8; formed H-Cl in Cl 103.0, C-Cl in [O-][O+]=CCCCl 83.9; ΔH 159.6 - 186.9 = -27.3 kcal/mol

NC#CC1CCCCC1 + CCl → C + NC#CC1(Cl)CCCCC1; broken H-C in NC#CC1CCCCC1 86.6, C-Cl in CCl 83.6; formed H-C in C 104.7, C-Cl in NC#CC1(Cl)CCCCC1 73.3; ΔH 170.2 - 178.0 = -7.8 kcal/mol